Conformers, computed (isolated molecules, atoms numbered as in the SMILES, hydrogens last, machine-learned potential, ±0.4 kJ/mol)

**CO[C@]1([N+](=O)[O-])SCCC[C@@H]1CN**

| conformer | shape | energy above the lowest (kJ/mol) |
| --- | --- | --- |
| 1 | C1-O2-C3-N4 71°; O2-C3-N4-O5 -172°; C10-C11-C12-N13 61°; C11-C12-N13-H26 157°; O2 on C3 axial; N4 on C3 equatorial; C12 on C11 equatorial | 0.0 |
| 2 | C1-O2-C3-N4 69°; O2-C3-N4-O5 14°; C10-C11-C12-N13 -56°; C11-C12-N13-H26 63°; O2 on C3 axial; N4 on C3 equatorial; C12 on C11 equatorial | 0.3 |
| 3 | C1-O2-C3-N4 72°; O2-C3-N4-O5 -178°; C10-C11-C12-N13 68°; C11-C12-N13-H26 -61°; O2 on C3 axial; N4 on C3 equatorial; C12 on C11 equatorial | 0.5 |
| 4 | C1-O2-C3-N4 74°; O2-C3-N4-O5 175°; C10-C11-C12-N13 173°; C11-C12-N13-H26 173°; O2 on C3 axial; N4 on C3 equatorial; C12 on C11 equatorial | 2.5 |
| 5 | C1-O2-C3-N4 64°; O2-C3-N4-O5 -142°; C10-C11-C12-N13 55°; C11-C12-N13-H26 161°; O2 on C3 equatorial; N4 on C3 axial; C12 on C11 axial | 5.7 |

**COC/C(O)=C/c1ccc([N+](=O)[O-])cc1**

| conformer | shape | energy above the lowest (kJ/mol) |
| --- | --- | --- |
| 1 | C1-O2-C3-C4 -73°; O2-C3-C4-O5 -40°; C3-C4-O5-H21 13°; C4-C6-C7-C8 177°; C9-C10-N11-O12 180°; hydrogen bond O5-H···O2 2.10 Å | 0.0 |
| 2 | C1-O2-C3-C4 172°; O2-C3-C4-O5 -37°; C3-C4-O5-H21 17°; C4-C6-C7-C8 179°; C9-C10-N11-O12 179°; hydrogen bond O5-H···O2 2.01 Å | 2.8 |
| 3 | C1-O2-C3-C4 82°; O2-C3-C4-O5 -169°; C3-C4-O5-H21 -168°; C4-C6-C7-C8 -143°; C9-C10-N11-O12 0° | 14.5 |
| 4 | C1-O2-C3-C4 84°; O2-C3-C4-O5 -170°; C3-C4-O5-H21 176°; C4-C6-C7-C8 -42°; C9-C10-N11-O12 -180° | 15.9 |

**CCC[C@](O)(C#N)c1ccncc1**

| conformer | shape | energy above the lowest (kJ/mol) |
| --- | --- | --- |
| 1 | C1-C2-C3-C4 -179°; C2-C3-C4-O5 179°; C3-C4-O5-H21 178°; C3-C4-C8-C9 -73° | 0.0 |
| 2 | C1-C2-C3-C4 -179°; C2-C3-C4-O5 60°; C3-C4-O5-H21 179°; C3-C4-C8-C9 -83° | 0.7 |
| 3 | C1-C2-C3-C4 -178°; C2-C3-C4-O5 -180°; C3-C4-O5-H21 -54°; C3-C4-C8-C9 -79° | 4.1 |
| 4 | C1-C2-C3-C4 177°; C2-C3-C4-O5 60°; C3-C4-O5-H21 -58°; C3-C4-C8-C9 79° | 4.1 |
| 5 | C1-C2-C3-C4 -67°; C2-C3-C4-O5 -170°; C3-C4-O5-H21 -178°; C3-C4-C8-C9 -71° | 6.8 |

**CC(=O)C[C@H]1C(=O)N[C@@H]1c1ccco1**

| conformer | shape | energy above the lowest (kJ/mol) |
| --- | --- | --- |
| 1 | C1-C2-C4-C5 101°; C2-C4-C5-C6 -47°; N8-C9-C10-C11 128° | 0.0 |
| 2 | C1-C2-C4-C5 165°; C2-C4-C5-C6 -46°; N8-C9-C10-C11 125° | 1.2 |
| 3 | C1-C2-C4-C5 167°; C2-C4-C5-C6 -46°; N8-C9-C10-C11 -11° | 1.3 |
| 4 | C1-C2-C4-C5 -173°; C2-C4-C5-C6 -170°; N8-C9-C10-C11 -175° | 4.7 |
| 5 | C1-C2-C4-C5 -106°; C2-C4-C5-C6 78°; N8-C9-C10-C11 -15° | 5.5 |

**C=CC/C=C/N(C)CO**

| conformer | shape | energy above the lowest (kJ/mol) |
| --- | --- | --- |
| 1 | C1-C2-C3-C4 -8°; C2-C3-C4-C5 120°; C4-C5-N6-C7 6°; C5-N6-C8-O9 -77°; N6-C8-O9-H22 62° | 0.0 |
| 2 | C1-C2-C3-C4 -118°; C2-C3-C4-C5 9°; C4-C5-N6-C7 -7°; C5-N6-C8-O9 77°; N6-C8-O9-H22 -63° | 1.5 |
| 3 | C1-C2-C3-C4 -122°; C2-C3-C4-C5 123°; C4-C5-N6-C7 7°; C5-N6-C8-O9 -77°; N6-C8-O9-H22 62° | 2.2 |
| 4 | C1-C2-C3-C4 -118°; C2-C3-C4-C5 -121°; C4-C5-N6-C7 -150°; C5-N6-C8-O9 -71°; N6-C8-O9-H22 62° | 4.0 |
| 5 | C1-C2-C3-C4 -117°; C2-C3-C4-C5 -115°; C4-C5-N6-C7 9°; C5-N6-C8-O9 -76°; N6-C8-O9-H22 -172° | 8.1 |

**CSC[C@H](Br)C1CC1**

| conformer | shape | energy above the lowest (kJ/mol) |
| --- | --- | --- |
| 1 | C1-S2-C3-C4 -90°; S2-C3-C4-Br5 -171°; C3-C4-C6-C7 -94° | 0.0 |
| 2 | C1-S2-C3-C4 72°; S2-C3-C4-Br5 -172°; C3-C4-C6-C7 -95° | 1.3 |
| 3 | C1-S2-C3-C4 166°; S2-C3-C4-Br5 -177°; C3-C4-C6-C7 -94° | 1.8 |
| 4 | C1-S2-C3-C4 76°; S2-C3-C4-Br5 -170°; C3-C4-C6-C7 156° | 3.0 |
| 5 | C1-S2-C3-C4 -70°; S2-C3-C4-Br5 -66°; C3-C4-C6-C7 -156° | 4.8 |